Electron affinities of radicals (computed, gas phase, 298.15 K, ±1.8 kJ/mol):

{"radical": "[C]#CC=CCC#N", "anion": "[C-]#CC=CCC#N", "electron_affinity_kj_per_mol": 345}
{"radical": "C#CC=C[CH]C#N", "anion": "C#CC=C[CH-]C#N", "electron_affinity_kj_per_mol": 202}